Bond dissociation enthalpy by substituent, computed (gas phase, 298.15 K, ±0.5 kcal/mol):

substituent,molecule,product,bond dissociation enthalpy (kcal/mol)
trimethylsilyl,COC(C[Si](C)(C)C)(OC)N(C)C,[CH2]OC(C[Si](C)(C)C)(OC)N(C)C + [H],95.3
vinyl,C=CCC(OC)(OC)N(C)C,[CH2]OC(CC=C)(OC)N(C)C + [H],96.2
cyclobutyl,COC(CC1CCC1)(OC)N(C)C,[CH2]OC(CC1CCC1)(OC)N(C)C + [H],96.4
H,COC(C)(OC)N(C)C,[CH2]OC(C)(OC)N(C)C + [H],97.1
trifluoromethoxy,COC(COC(F)(F)F)(OC)N(C)C,[CH2]OC(COC(F)(F)F)(OC)N(C)C + [H],97.1
nitro,COC(C[N+](=O)[O-])(OC)N(C)C,[CH2]OC(C[N+](=O)[O-])(OC)N(C)C + [H],97.7

substituent,molecule,product,bond dissociation enthalpy (kcal/mol)
4-methylphenyl,Cc1ccc(COC(=O)OC[SiH3])cc1,Cc1ccc([CH]OC(=O)OC[SiH3])cc1 + [H],86.7
propynyl,CC#CCOC(=O)OC[SiH3],CC#C[CH]OC(=O)OC[SiH3] + [H],87.6
ethynyl,C#CCOC(=O)OC[SiH3],C#C[CH]OC(=O)OC[SiH3] + [H],87.7
H,COC(=O)OC[SiH3],[CH2]OC(=O)OC[SiH3] + [H],99.9
carboxymethyl,O=C(O)CCOC(=O)OC[SiH3],O=C(O)C[CH]OC(=O)OC[SiH3] + [H],100.2
2-hydroxyethyl,O=C(OC[SiH3])OCCCO,O=C(O[CH]CCO)OC[SiH3] + [H],101.2

substituent,molecule,product,bond dissociation enthalpy (kcal/mol)
methylthio,CSCC(N)(C#N)C(C)=O,CSC[C](N)C(C)=O + [C]#N,91.1
benzyl,CC(=O)C(N)(C#N)CCc1ccccc1,CC(=O)[C](N)CCc1ccccc1 + [C]#N,92.6
H,CC(=O)C(C)(N)C#N,C[C](N)C(C)=O + [C]#N,92.9
ethynyl,C#CCC(N)(C#N)C(C)=O,C#CC[C](N)C(C)=O + [C]#N,92.9
2-furyl,CC(=O)C(N)(C#N)Cc1ccco1,CC(=O)[C](N)Cc1ccco1 + [C]#N,93.6
methoxymethyl,COCCC(N)(C#N)C(C)=O,COCC[C](N)C(C)=O + [C]#N,94.1